## Proton affinities, calculated (gas phase, 298.15 K, from a machine-learned potential, ±0.02 eV)

### O=C(O)CC1CCCC1=O

ion formed: atom | proton affinity (eV)
- O=C(O)CC1CCCC1=[OH+]: O | 9.113

### CC=CC(=O)CC(=O)O

- CC=CC(=[OH+])CC(=O)O: O | 9.189